## Enthalpies of isomers of C7H9NO5 (calculated, isolated molecules, 298.15 K, ±0.2 kcal/mol)

isomer	enthalpy above the lowest of these (kcal/mol)
C=C[C@@H](O/C=C\CC(=O)O)[N+](=O)[O-]	0.0
C=C[C@@H](O/C=C/CC(=O)O)[N+](=O)[O-]	0.0